## Conformers, computed (isolated molecules, atoms numbered as in the SMILES, hydrogens last, machine-learned potential, ±0.4 kJ/mol)

### C#C[C@]12OC[C@@H](OCCl)[C@H]1[C@](NO)(C(C)=O)CC[C@@H]2Cl

conformer	shape	energy above the lowest (kJ/mol)
1	C5-C6-O7-C8 -82°; C6-O7-C8-Cl9 -76°; C10-C11-N12-O13 -175°; C11-N12-O13-H29 127°; C10-C11-C14-C15 -143°; C2 on C3 axial; O4 on C3 equatorial; C6 on C10 axial; N12 on C11 equatorial; C14 on C11 axial; Cl20 on C19 equatorial	0.00
2	C5-C6-O7-C8 -75°; C6-O7-C8-Cl9 -73°; C10-C11-N12-O13 -175°; C11-N12-O13-H29 -121°; C10-C11-C14-C15 99°; hydrogen bond N12-H···O7 2.08 Å	4.89
3	C5-C6-O7-C8 -133°; C6-O7-C8-Cl9 73°; C10-C11-N12-O13 168°; C11-N12-O13-H29 -125°; C10-C11-C14-C15 156°; hydrogen bond N12-H···O7 2.14 Å	6.92
4	C5-C6-O7-C8 -136°; C6-O7-C8-Cl9 74°; C10-C11-N12-O13 177°; C11-N12-O13-H29 -128°; C10-C11-C14-C15 -82°; hydrogen bond N12-H···O7 2.08 Å	10.55
5	C5-C6-O7-C8 -86°; C6-O7-C8-Cl9 -76°; C10-C11-N12-O13 177°; C11-N12-O13-H29 -125°; C10-C11-C14-C15 -161°	17.68

### O=Cc1nonc1Oc1nnno1

conformer	shape	energy above the lowest (kJ/mol)
1	O1-C2-C3-N4 -174°; N6-C7-O8-C9 -124°; C7-O8-C9-N10 13°	0.00
2	O1-C2-C3-N4 -180°; N6-C7-O8-C9 -128°; C7-O8-C9-N10 -165°	9.10
3	O1-C2-C3-N4 180°; N6-C7-O8-C9 0°; C7-O8-C9-N10 -1°	16.11
4	O1-C2-C3-N4 6°; N6-C7-O8-C9 -124°; C7-O8-C9-N10 -5°	20.74

### CP(C)/C(CC(=O)c1ccsn1)=C(\c1nc(F)n[nH]1)C(C)(C)C

conformer	shape	energy above the lowest (kJ/mol)
1	C1-P2-C4-C5 -73°; P2-C4-C5-C6 -86°; C4-C5-C6-O7 -10°; C5-C6-C8-C9 178°; C4-C13-C14-N15 -93°	0.00
2	C1-P2-C4-C5 0°; P2-C4-C5-C6 -84°; C4-C5-C6-O7 8°; C5-C6-C8-C9 -177°; C4-C13-C14-N15 97°	6.25
3	C1-P2-C4-C5 -37°; P2-C4-C5-C6 87°; C4-C5-C6-O7 9°; C5-C6-C8-C9 -177°; C4-C13-C14-N15 -100°	9.96
4	C1-P2-C4-C5 -90°; P2-C4-C5-C6 -62°; C4-C5-C6-O7 148°; C5-C6-C8-C9 177°; C4-C13-C14-N15 -101°	14.51

### CC(C)CNC(=O)OCCc1ccccc1

conformer	shape	energy above the lowest (kJ/mol)
1	C1-C2-C4-N5 176°; C2-C4-N5-C6 -80°; C4-N5-C6-O7 -8°; N5-C6-O8-C9 177°; C6-O8-C9-C10 -81°	0.00
2	C1-C2-C4-N5 61°; C2-C4-N5-C6 79°; C4-N5-C6-O7 7°; N5-C6-O8-C9 180°; C6-O8-C9-C10 -82°	0.10
3	C1-C2-C4-N5 61°; C2-C4-N5-C6 -101°; C4-N5-C6-O7 -7°; N5-C6-O8-C9 177°; C6-O8-C9-C10 -82°	0.51
4	C1-C2-C4-N5 176°; C2-C4-N5-C6 -77°; C4-N5-C6-O7 -10°; N5-C6-O8-C9 -179°; C6-O8-C9-C10 173°	2.80
5	C1-C2-C4-N5 61°; C2-C4-N5-C6 81°; C4-N5-C6-O7 7°; N5-C6-O8-C9 -178°; C6-O8-C9-C10 179°	3.42

### CC(=O)[C@H]1CCN(Cl)C(=O)C1

conformer	shape	energy above the lowest (kJ/mol)
1	C1-C2-C4-C5 173°	0.00
2	C1-C2-C4-C5 -164°	0.12
3	C1-C2-C4-C5 87°	1.82
4	C1-C2-C4-C5 -84°	5.57
5	C1-C2-C4-C5 159°	12.95

### O=P(O)(O)Oc1cccc(-c2ccc(Cl)cc2)c1

conformer	shape	energy above the lowest (kJ/mol)
1	O1-P2-O3-H19 -19°; O1-P2-O4-H20 -22°; O1-P2-O5-C6 -57°; P2-O5-C6-C7 -121°; C9-C10-C11-C12 -37°	0.00
2	O1-P2-O3-H19 -18°; O1-P2-O4-H20 -15°; O1-P2-O5-C6 -63°; P2-O5-C6-C7 -137°; C9-C10-C11-C12 -144°	1.59
3	O1-P2-O3-H19 -18°; O1-P2-O4-H20 -16°; O1-P2-O5-C6 -61°; P2-O5-C6-C7 57°; C9-C10-C11-C12 143°	1.78
4	O1-P2-O3-H19 -14°; O1-P2-O4-H20 -179°; O1-P2-O5-C6 -58°; P2-O5-C6-C7 -126°; C9-C10-C11-C12 144°	3.59